Computed geometry and vibrations (isolated molecules, Å, at the energy minimum):

O=[N+]([O-])[C@H](O)Cc1ccc([C@H](O)CCC2CCCC2)cc1, C16H23NO4:

44
O=[N+]([O-])[C@H](O)Cc1ccc([C@H](O)CCC2CCCC2)cc1
O 0.9383 0.2234 3.0955
N 1.1009 -0.8634 3.6190
O 0.6200 -1.2276 4.6808
C 1.9172 -1.9061 2.8551
O 2.6922 -1.2944 1.9053
C 0.9292 -2.9458 2.3188
C -0.0056 -2.3762 1.2898
C -1.1883 -1.7420 1.6780
C -2.0139 -1.1527 0.7325
C -1.6834 -1.1773 -0.6232
C -2.5577 -0.4317 -1.6077
O -2.3593 -0.8539 -2.9482
C -2.2687 1.0659 -1.5601
C -0.8669 1.4379 -2.0489
C -0.2534 2.6057 -1.2765
C 1.0849 3.0375 -1.8821
C 2.0984 1.9943 -1.3757
C 1.4867 1.4238 -0.0732
C 0.1699 2.1896 0.1376
C -0.5212 -1.8341 -1.0152
C 0.3100 -2.4247 -0.0661
H 2.5699 -2.3413 3.6060
H 2.1221 -0.7715 1.3271
H 1.5350 -3.7411 1.8858
H 0.3804 -3.3568 3.1652
H -1.4603 -1.7078 2.7258
H -2.9241 -0.6594 1.0515
H -3.6031 -0.5885 -1.3195
H -2.6170 -1.7758 -3.0148
H -2.4052 1.3889 -0.5261
H -3.0237 1.5802 -2.1565
H -0.2045 0.5743 -1.9621
H -0.9058 1.6780 -3.1120
H -0.9653 3.4348 -1.2551
H 1.3489 4.0255 -1.5010
H 1.0535 3.1014 -2.9698
H 3.0773 2.4386 -1.2057
H 2.2335 1.2028 -2.1123
H 2.1515 1.5298 0.7824
H 1.2724 0.3596 -0.1983
H 0.3517 3.0829 0.7376
H -0.5738 1.5910 0.6635
H -0.2600 -1.8700 -2.0638
H 1.2171 -2.9239 -0.3834

Harmonic vibrations (cm^-1): 26, 38, 44, 51, 60, 75, 90, 96, 110, 132, 167, 189, 212, 235, 250, 258, 284, 315, 337, 364, 371, 389, 396, 414, 429, 454, 510, 545, 571, 633, 641, 650, 662, 674, 732, 751, 769, 807, 821, 825, 841, 864, 869, 889, 902, 905, 914, 927, 942, 947, 979, 988, 995, 1012, 1032, 1034, 1039, 1062, 1075, 1098, 1118, 1132, 1159, 1163, 1190, 1200, 1213, 1219, 1220, 1234, 1236, 1249, 1257, 1290, 1293, 1296, 1313, 1317, 1326, 1331, 1334, 1351, 1352, 1359, 1378, 1384, 1389, 1403, 1404, 1415, 1429, 1452, 1482, 1483, 1491, 1498, 1501, 1510, 1536, 1551, 1618, 1622, 1664, 3001, 3030, 3033, 3042, 3045, 3049, 3053, 3060, 3068, 3080, 3086, 3094, 3096, 3101, 3114, 3123, 3138, 3163, 3172, 3180, 3198, 3753, 3834
Zero-point energy: 10.264 eV
Entropy at 298.15 K (vibrations below 60 cm^-1 counted as 60): 617.9 J/(mol K)
Rotational constants (GHz): 0.433, 0.235, 0.186

CS[C@H]1N[C@H](/C(C)=C\S(C)(=O)=O)CC[C@]1(NO)C(N)(F)F, C11H21F2N3O3S2:

42
CS[C@H]1N[C@H](/C(C)=C\S(C)(=O)=O)CC[C@]1(NO)C(N)(F)F
C 1.7908 -0.1272 3.4012
S 0.6997 0.6152 2.1660
C 1.0705 -0.5179 0.7342
N -0.1262 -1.0489 0.1384
C -0.9894 -0.0116 -0.4330
C -2.2739 -0.6382 -0.9094
C -2.1602 -1.9529 -1.6243
C -3.4772 -0.0707 -0.7518
S -3.8034 1.4828 0.0060
C -3.6650 1.1737 1.7418
O -5.1777 1.7794 -0.2730
O -2.7794 2.4254 -0.3468
C -0.2549 0.6679 -1.5858
C 1.1003 1.1943 -1.1215
C 1.9347 0.1673 -0.3521
N 3.0932 0.7678 0.3412
O 3.6678 1.8241 -0.4404
C 2.5554 -0.9148 -1.2662
N 3.2699 -1.8828 -0.5431
F 1.6475 -1.5410 -2.0455
F 3.3714 -0.2585 -2.1825
H 1.5415 -1.1750 3.5530
H 2.8342 -0.0323 3.1095
H 1.6297 0.4149 4.3297
H 1.6340 -1.3397 1.1708
H -0.6325 -1.5639 0.8485
H -1.2098 0.7627 0.3087
H -1.4025 -1.8962 -2.4050
H -1.8363 -2.7369 -0.9409
H -3.1121 -2.2377 -2.0655
H -4.3790 -0.5304 -1.1338
H -3.8883 2.1221 2.2265
H -2.6521 0.8569 1.9798
H -4.3955 0.4209 2.0238
H -0.8645 1.5014 -1.9318
H -0.1323 -0.0360 -2.4066
H 0.9423 2.0357 -0.4416
H 1.6738 1.5755 -1.9617
H 2.7056 1.2868 1.1237
H 4.3761 1.3861 -0.9179
H 3.7277 -2.5253 -1.1744
H 3.9461 -1.4231 0.0515

Harmonic vibrations (cm^-1): 27, 34, 57, 63, 70, 82, 105, 119, 142, 151, 159, 168, 181, 198, 208, 225, 235, 242, 256, 277, 286, 288, 307, 316, 325, 345, 353, 367, 384, 409, 447, 490, 503, 510, 528, 546, 576, 585, 596, 605, 682, 722, 727, 736, 748, 790, 804, 830, 843, 866, 892, 933, 944, 975, 978, 979, 985, 994, 1015, 1026, 1039, 1042, 1060, 1075, 1095, 1112, 1160, 1164, 1179, 1202, 1212, 1244, 1274, 1296, 1304, 1331, 1338, 1355, 1357, 1360, 1364, 1369, 1386, 1387, 1410, 1420, 1424, 1461, 1463, 1478, 1479, 1480, 1488, 1493, 1497, 1500, 1550, 1632, 1677, 3023, 3044, 3045, 3048, 3053, 3076, 3106, 3115, 3128, 3135, 3136, 3141, 3148, 3158, 3170, 3188, 3467, 3511, 3524, 3622, 3830
Zero-point energy: 9.241 eV
Entropy at 298.15 K (vibrations below 60 cm^-1 counted as 60): 664.3 J/(mol K)
Rotational constants (GHz): 0.440, 0.166, 0.147

CS[C@H]1N[C@@H]1CCl, C4H8ClNS:

15
CS[C@H]1N[C@@H]1CCl
C -0.7237 2.5930 -0.8105
S 0.2997 1.2088 -1.3502
C 0.1746 0.2009 0.0963
N -1.0300 -0.6176 0.3272
C 0.2259 -1.2615 -0.0833
C 0.8429 -2.1286 0.9666
Cl 2.6035 -2.2706 0.7018
H -0.2909 3.0691 0.0660
H -1.7372 2.2650 -0.5939
H -0.7457 3.3083 -1.6285
H 0.5943 0.6252 1.0000
H -1.6373 -0.5348 -0.4821
H 0.3007 -1.6229 -1.1014
H 0.6885 -1.6998 1.9516
H 0.4346 -3.1347 0.9405

Harmonic vibrations (cm^-1): 52, 91, 111, 156, 170, 309, 346, 378, 444, 728, 750, 786, 807, 894, 954, 979, 987, 1015, 1061, 1116, 1149, 1169, 1263, 1271, 1299, 1312, 1360, 1465, 1477, 1490, 1497, 3049, 3096, 3140, 3149, 3151, 3154, 3168, 3497
Zero-point energy: 3.242 eV
Entropy at 298.15 K (vibrations below 60 cm^-1 counted as 60): 387.7 J/(mol K)
Rotational constants (GHz): 4.158, 0.798, 0.713

C[C@H]1CCNC[C@](CN)(S(N)(=O)=O)C1, C8H19N3O2S:

33
C[C@H]1CCNC[C@](CN)(S(N)(=O)=O)C1
C -1.7342 -2.4364 0.9583
C -0.9553 -1.1251 0.9894
C 0.0931 -1.1550 2.1036
C 0.4637 0.2242 2.6586
N 0.5654 1.3074 1.6902
C 1.2444 0.9805 0.4532
C 0.4128 0.3882 -0.7079
C 1.3938 0.1832 -1.8961
N 0.9536 -0.5649 -3.0565
S -0.8410 1.5777 -1.2221
N 0.0186 2.9452 -1.5380
O -1.3977 1.1369 -2.4668
O -1.7060 1.8596 -0.1134
C -0.3066 -0.9299 -0.3861
H -1.0613 -3.2783 0.7792
H -2.2403 -2.6106 1.9072
H -2.4849 -2.4319 0.1680
H -1.6589 -0.3108 1.1760
H 0.9861 -1.6646 1.7284
H -0.2687 -1.7640 2.9357
H -0.2881 0.5319 3.3860
H 1.4087 0.1459 3.2021
H -0.3506 1.6833 1.4958
H 2.0304 0.2540 0.6738
H 1.7484 1.8688 0.0658
H 1.7490 1.1618 -2.2214
H 2.2588 -0.3330 -1.4743
H 0.7831 -1.5319 -2.8197
H 0.0866 -0.1864 -3.4135
H -0.0826 3.2232 -2.5031
H -0.2125 3.6843 -0.8902
H -1.0523 -1.1119 -1.1632
H 0.4445 -1.7212 -0.4990

Harmonic vibrations (cm^-1): 58, 94, 99, 132, 173, 189, 206, 214, 239, 246, 263, 276, 302, 313, 341, 349, 372, 400, 425, 450, 457, 504, 533, 576, 610, 626, 668, 749, 814, 826, 847, 885, 894, 898, 919, 955, 978, 994, 1016, 1053, 1086, 1101, 1105, 1119, 1149, 1169, 1176, 1193, 1204, 1227, 1266, 1284, 1301, 1326, 1344, 1361, 1366, 1382, 1387, 1393, 1411, 1413, 1417, 1419, 1481, 1488, 1494, 1501, 1506, 1508, 1512, 1551, 1594, 1680, 2997, 3011, 3024, 3027, 3030, 3042, 3052, 3058, 3070, 3072, 3085, 3091, 3099, 3114, 3519, 3538, 3567, 3604, 3652
Zero-point energy: 7.905 eV
Entropy at 298.15 K (vibrations below 60 cm^-1 counted as 60): 497.9 J/(mol K)
Rotational constants (GHz): 0.854, 0.525, 0.469

C/C(=C\c1ccco1)[Si](C)(C)C, C10H16OSi:

28
C/C(=C\c1ccco1)[Si](C)(C)C
C 1.6328 -0.5189 0.7328
C 0.3688 0.0187 0.0996
C -0.7852 -0.6802 0.0564
C -1.0709 -2.0032 0.5611
C -2.2364 -2.7167 0.5507
C -1.9596 -3.9660 1.1806
C -0.6495 -3.9243 1.5275
O -0.0902 -2.7421 1.1614
Si 0.4411 1.7327 -0.6400
C 0.8996 2.9485 0.7056
C 1.7626 1.7639 -1.9635
C -1.2058 2.2075 -1.3827
H 1.4765 -0.7666 1.7824
H 2.4429 0.2085 0.6782
H 1.9684 -1.4300 0.2379
H -1.6534 -0.2287 -0.4119
H -3.1724 -2.3801 0.1407
H -2.6380 -4.7820 1.3524
H 0.0059 -4.6204 2.0172
H 1.8411 2.6749 1.1838
H 1.0150 3.9547 0.2992
H 0.1311 2.9829 1.4789
H 1.5123 1.0904 -2.7840
H 2.7310 1.4582 -1.5650
H 1.8763 2.7685 -2.3745
H -1.1449 3.2088 -1.8123
H -1.9979 2.2178 -0.6328
H -1.5010 1.5234 -2.1794

Harmonic vibrations (cm^-1): 32, 47, 89, 95, 128, 147, 161, 164, 176, 181, 185, 207, 216, 288, 298, 342, 400, 492, 607, 620, 677, 684, 693, 700, 704, 748, 763, 764, 782, 811, 859, 864, 873, 879, 899, 900, 941, 1010, 1029, 1034, 1100, 1140, 1188, 1247, 1285, 1286, 1293, 1295, 1362, 1409, 1428, 1458, 1461, 1462, 1469, 1471, 1478, 1493, 1497, 1518, 1590, 1667, 3026, 3027, 3027, 3033, 3104, 3107, 3108, 3108, 3110, 3112, 3113, 3114, 3151, 3256, 3268, 3289
Zero-point energy: 6.326 eV
Entropy at 298.15 K (vibrations below 60 cm^-1 counted as 60): 510.7 J/(mol K)
Rotational constants (GHz): 1.809, 0.388, 0.355

CS(=O)(=O)c1cncc(C#N)c1OCCC#C/C(O)=N\O, C12H11N3O5S:

32
CS(=O)(=O)c1cncc(C#N)c1OCCC#C/C(O)=N\O
C 2.1542 0.6567 -0.2956
S 1.4634 -0.5380 -1.3857
O 2.4911 -1.0293 -2.2495
O 0.2582 0.0087 -1.9546
C 0.9923 -1.8881 -0.3408
C 1.5801 -3.1317 -0.5573
N 1.2513 -4.2311 0.1246
C 0.3203 -4.1053 1.0643
C -0.3210 -2.9014 1.3709
C -1.2749 -2.8420 2.4344
N -2.0520 -2.7894 3.2913
C 0.0159 -1.7540 0.6450
O -0.5065 -0.5435 0.9264
C -1.8996 -0.3624 0.5912
C -2.2593 1.0557 0.9854
C -1.4964 2.0240 0.2067
C -0.8328 2.7534 -0.4883
C 0.0045 3.4811 -1.3893
O 0.5416 2.8004 -2.4236
N 0.3060 4.7206 -1.2936
O -0.3184 5.2876 -0.1718
H 2.4538 1.4903 -0.9303
H 1.3907 0.9678 0.4120
H 3.0184 0.2176 0.1946
H 2.3378 -3.2290 -1.3225
H 0.0652 -4.9966 1.6223
H -2.5095 -1.0760 1.1435
H -2.0131 -0.5123 -0.4826
H -3.3271 1.2007 0.8157
H -2.0763 1.1942 2.0511
H 0.2699 1.8710 -2.3645
H -0.0280 6.2000 -0.2293

Harmonic vibrations (cm^-1): 20, 36, 58, 65, 83, 98, 107, 116, 123, 149, 157, 181, 204, 226, 242, 262, 274, 295, 299, 325, 332, 350, 353, 363, 393, 434, 466, 492, 511, 537, 567, 578, 594, 614, 636, 641, 652, 661, 694, 774, 783, 827, 884, 920, 948, 957, 988, 990, 1004, 1009, 1040, 1096, 1098, 1161, 1167, 1228, 1242, 1254, 1281, 1285, 1299, 1303, 1356, 1364, 1375, 1387, 1418, 1423, 1436, 1455, 1466, 1469, 1498, 1517, 1596, 1621, 1714, 2284, 2310, 3054, 3057, 3058, 3103, 3123, 3159, 3182, 3189, 3205, 3655, 3850
Zero-point energy: 6.203 eV
Entropy at 298.15 K (vibrations below 60 cm^-1 counted as 60): 618.7 J/(mol K)
Rotational constants (GHz): 0.478, 0.200, 0.150